**Deprotonation enthalpies of CC(C)(Cl)CC(=O)O (calculated, gas phase, 298.15 K, ±0.02 eV)**

ion formed: atom | deprotonation enthalpy (eV)
- CC(C)(Cl)CC(=O)[O-]: O | 14.614